A relaxed molecule: calculated positions (nm); atoms in the order of the SMILES, hydrogens last

CC(=O)N/C=C/c1cccc(CC#N)c1

Bonds of each atom but hydrogen, with their lengths:
C1: C2 0.1506, H16 0.1086, H17 0.1089, H18 0.1088
C2: C1 0.1506, O3 0.1214, N4 0.1375
O3: C2 0.1214
N4: C2 0.1375, C5 0.1389, H19 0.1004
C5: N4 0.1389, C6 0.1339, H20 0.1079
C6: C5 0.1339, C7 0.1462, H21 0.1085
C7: C6 0.1462, C8 0.1399, C15 0.1400
C8: C7 0.1399, C9 0.1388, H22 0.1081
C9: C8 0.1388, C10 0.1390, H23 0.1080
C10: C9 0.1390, C11 0.1393, H24 0.1083
C11: C10 0.1393, C12 0.1515, C15 0.1388
C12: C11 0.1515, C13 0.1462, H25 0.1090, H26 0.1091
C13: C12 0.1462, N14 0.1155
N14: C13 0.1155
C15: C7 0.1400, C11 0.1388, H27 0.1082

Angles: C1–C2–O3 123°, C1–C2–N4 115°, O3–C2–N4 122°, C2–N4–C5 122°, N4–C5–C6 123°, C5–C6–C7 125°, C6–C7–C8 123°, C6–C7–C15 118°, C8–C7–C15 118°, C7–C8–C9 120°, C8–C9–C10 121°, C9–C10–C11 120°, C10–C11–C12 118°, C10–C11–C15 120°, C12–C11–C15 122°, C11–C12–C13 114°, C12–C13–N14 179°, C7–C15–C11 121°

C5=C6 E: N4 and C7 on opposite sides

27
CC(=O)N/C=C/c1cccc(CC#N)c1
C 0.3316 -0.3107 0.3067
C 0.3053 -0.2277 0.1838
O 0.3899 -0.2076 0.0991
N 0.1780 -0.1767 0.1735
C 0.1378 -0.0989 0.0657
C 0.0152 -0.0462 0.0545
C -0.0313 0.0362 -0.0570
C 0.0432 0.0566 -0.1736
C -0.0064 0.1366 -0.2756
C -0.1310 0.1971 -0.2637
C -0.2069 0.1771 -0.1486
C -0.3421 0.2449 -0.1391
C -0.4176 0.2091 -0.0191
N -0.4760 0.1798 0.0762
C -0.1569 0.0972 -0.0467
H 0.4197 -0.2713 0.3566
H 0.3538 -0.4125 0.2752
H 0.2481 -0.3123 0.3764
H 0.1121 -0.1959 0.2468
H 0.2161 -0.0853 -0.0073
H -0.0567 -0.0631 0.1340
H 0.1398 0.0096 -0.1856
H 0.0520 0.1514 -0.3652
H -0.1693 0.2589 -0.3439
H -0.4029 0.2192 -0.2258
H -0.3299 0.3533 -0.1398
H -0.2157 0.0813 0.0427